## Computed isomers (isolated molecules, 298.15 K, machine-learned potential, ±0.9 kJ/mol)

### C5H9BO4S

isomer,enthalpy above the lowest of these (kJ/mol)
C=C(/C=C/S(C)(=O)=O)B(O)O,0
C=C(/C=C\S(C)(=O)=O)B(O)O,11

### C16H29N3O2S

isomer,enthalpy above the lowest of these (kJ/mol)
CO[C@@H]1CC[C@@H](O)[C@@H](/N=N/[C@@]23CCCSCC[C@H]2NCC3)C1,1
CO[C@@H]1CC[C@@H](O)[C@@H](/N=N/[C@]23CCCSCC[C@H]2NCC3)C1,10
CO[C@@H]1CC[C@@H](O)[C@@H](/N=N/[C@@]23CCCSCC[C@@H]2NCC3)C1,0

### C15H25N5O

isomer,enthalpy above the lowest of these (kJ/mol)
CC[C@@]1(Nc2nnc[nH]2)C[C@H]1CN[C@@H]1CCC[C@@H](C=O)C1,33
CC[C@@]1(Nc2nnc[nH]2)C[C@@H]1CN[C@H]1CCC[C@H](C=O)C1,21
CC[C@@]1(Nc2nnc[nH]2)C[C@@H]1CN[C@H]1CCC[C@@H](C=O)C1,0
CC[C@@]1(Nc2nnc[nH]2)C[C@@H]1CN[C@@H]1CCC[C@@H](C=O)C1,22

### C7H11NO2

isomer,enthalpy above the lowest of these (kJ/mol)
C=C(C)C/C(O)=C\C(N)=O,35
C=C(C)C/C(O)=C/C(N)=O,0

### C6H8O2

isomer,enthalpy above the lowest of these (kJ/mol)
C=CCO/C=C/C=O,0
C=CCO/C=C\C=O,12

### C7H9NOS

isomer,enthalpy above the lowest of these (kJ/mol)
N/C=C(\O)Cc1cccs1,0
N/C=C(/O)Cc1cccs1,20